**Calculated bond strengths of C=CCCC(F)C=C (isolated molecules, 298.15 K, machine-learned potential, ±0.5 kcal/mol)**

| bond | radicals formed | bond dissociation enthalpy (kcal/mol) |
| --- | --- | --- |
| C-C | allyl radical ([CH2]C=C) + [CH2]C(F)C=C | 76.2 |
| C-C | [CH2]CC=C + C=C[CH]F | 76.6 |
| C-H | C=CCC[C](F)C=C + hydrogen atom ([H]) | 84.2 |
| C-H | C=C[CH]CC(F)C=C + hydrogen atom ([H]) | 85.9 |
| C-F | C=C[CH]CCC=C + fluorine atom ([F]) | 100.4 |
| C-C | vinyl radical ([CH]=C) + [CH2]CC(F)C=C | 100.5 |
| C-H | C=CC[CH]C(F)C=C + hydrogen atom ([H]) | 100.7 |
| C-C | C=CCC[CH]F + vinyl radical ([CH]=C) | 101.5 |
| C-H | C=[C]CCC(F)C=C + hydrogen atom ([H]) | 107.5 |
| C-H | C=[C]C(F)CCC=C + hydrogen atom ([H]) | 109.3 |
| C-H | [CH]=CCCC(F)C=C + hydrogen atom ([H]) | 111.2 |
| C-H | [CH]=CC(F)CCC=C + hydrogen atom ([H]) | 111.7 |